# Reaction enthalpies from bond strengths (calculated, isolated molecules, 298.15 K, bond dissociation enthalpies in kJ/mol, machine-learned potential, ±2 kJ/mol)

CC(=O)C(C)N=[N+]=[N-] + CCl (chloromethane) → CC(C)=O (acetone) + CC(Cl)N=[N+]=[N-]
Broken: C-C in CC(=O)C(C)N=[N+]=[N-] 302.5, C-Cl in CCl (chloromethane) 349.7
Formed: C-C in CC(C)=O (acetone) 352.2, C-Cl in CC(Cl)N=[N+]=[N-] 318.4
ΔH = 652.2 - 670.6 = -18.4 kJ/mol